Distorted molecules, calculated positions (nm) and forces (kJ/mol/nm, ±9). Atoms in the order of the SMILES, hydrogens last

# O=C[C@@H]1C=CCC[C@@H]1C=O

Energy above the relaxed shape: 998.4 kJ/mol

Positions:
O1 0.0261 -0.1725 0.2021
C2 0.1318 -0.1460 0.1283
C3 0.0829 -0.0598 -0.0440
C4 0.1685 0.0602 -0.0409
C5 0.1018 0.1602 -0.0377
C6 -0.0446 0.1973 -0.0216
C7 -0.1078 0.0788 0.0305
C8 -0.0869 -0.0616 -0.0556
C9 -0.1542 -0.1751 -0.0224
O10 -0.1065 -0.2813 -0.0746
H11 0.2232 -0.1612 0.1248
H12 0.1235 -0.1525 -0.0939
H13 0.2756 0.0376 -0.0511
H14 0.1647 0.2725 -0.0336
H15 -0.0861 0.2138 -0.1104
H16 -0.0667 0.3092 0.0534
H17 -0.0785 0.0479 0.1354
H18 -0.2254 0.0804 0.0149
H19 -0.0716 -0.0478 -0.1334
H20 -0.2353 -0.1799 0.0541

Forces:
O1 6237 884 -2821
C2 -15998 2224 -352
C3 789 -6029 3593
C4 2786 -9204 -1194
C5 -1851 15306 892
C6 2254 1344 4052
C7 -5040 -4333 730
C8 2952 4145 21288
C9 565 -6525 303
O10 -2092 1992 1353
H11 8433 -1933 1016
H12 -446 1182 -261
H13 -513 766 129
H14 -1305 -2987 -270
H15 -1433 1325 -3661
H16 908 -3514 -2160
H17 -594 615 -1089
H18 1895 671 1195
H19 2128 3971 -22103
H20 324 100 -637

# CO/C=C/C=C/c1ccc(N)cc1

Energy above the relaxed shape: 35.2 kJ/mol

Positions:
C1 -0.4281 -0.2585 -0.2177
O2 -0.4194 -0.2678 -0.0766
C3 -0.3148 -0.2077 -0.0190
C4 -0.2183 -0.1356 -0.0781
C5 -0.1062 -0.0743 -0.0022
C6 -0.0073 -0.0029 -0.0612
C7 0.1036 0.0635 0.0113
C8 0.1953 0.1383 -0.0611
C9 0.2994 0.2030 0.0005
C10 0.3219 0.1940 0.1368
N11 0.4275 0.2557 0.1971
C12 0.2316 0.1169 0.2093
C13 0.1278 0.0511 0.1496
H14 -0.5184 -0.3074 -0.2431
H15 -0.3448 -0.2995 -0.2629
H16 -0.4357 -0.1518 -0.2484
H17 -0.3106 -0.2199 0.0897
H18 -0.2133 -0.1223 -0.1840
H19 -0.1125 -0.0869 0.1037
H20 -0.0069 0.0065 -0.1655
H21 0.1806 0.1502 -0.1682
H22 0.3708 0.2645 -0.0631
H23 0.4131 0.2752 0.2957
H24 0.4631 0.3386 0.1466
H25 0.2416 0.1021 0.3140
H26 0.0552 -0.0085 0.2105

Forces:
C1 -989 2182 1099
O2 -304 -302 119
C3 673 421 583
C4 1098 352 492
C5 -803 -144 -1224
C6 -14 -277 2332
C7 -328 -704 -106
C8 -493 50 -469
C9 1732 1265 -1177
C10 -976 -336 -466
N11 1227 1435 374
C12 41 -300 262
C13 -1703 -645 -440
H14 -677 -564 -369
H15 1618 -1005 -942
H16 34 -539 165
H17 -329 -127 -405
H18 -161 31 -497
H19 182 31 544
H20 -7 183 -1375
H21 86 -38 131
H22 -911 -780 868
H23 136 -21 -373
H24 -365 -894 586
H25 333 144 762
H26 900 585 -471